Isomers of C4H9NO, computed (isolated molecules, 298.15 K, ±0.3 kcal/mol)

| isomer | relative enthalpy (kcal/mol) |
| --- | --- |
| N[C@@H]1CCOC1 | 3.5 |
| C1CNCOC1 | 2.6 |
| O[C@@H]1CCNC1 | 0.0 |